Distorted molecules, calculated positions (Å) and forces (meV/Å, ±9). Atoms in the order of the SMILES, hydrogens last

# COCC(=O)/N=C/C(C)=O

Energy above the relaxed shape: 787 meV

19
positions, forces
C -3.295 0.372 1.519 -3762 -2080 -1208
O -2.611 -0.824 1.240 769 -124 -169
C -1.560 -0.622 0.289 -2663 -1286 -2
C -0.380 0.024 0.860 704 -322 -4909
O -0.283 0.529 1.894 774 1387 3324
N 0.669 0.105 -0.256 -1682 246 2034
C 1.778 -0.293 0.179 2123 -1087 1053
C 2.960 -0.223 -0.762 805 -609 -88
C 2.698 0.384 -2.116 2069 72 100
O 4.054 -0.692 -0.458 -1335 522 38
H -4.215 0.174 2.169 1643 35 -627
H -2.716 1.111 1.873 2200 2327 1838
H -3.710 0.771 0.592 -175 -29 -326
H -1.282 -1.622 -0.056 63 97 -6
H -1.989 -0.097 -0.596 704 20 463
H 1.997 -0.759 1.215 -445 884 -1467
H 3.666 0.303 -2.671 -861 398 428
H 1.977 -0.174 -2.649 -969 -623 -450
H 2.342 1.403 -2.032 39 169 -25

# COC(=O)/C=C/C=C/C=C\C1CCC1

Energy above the relaxed shape: 498 meV

30
positions, forces
C -1.531 -5.568 3.749 958 152 441
O -0.496 -4.819 3.071 -318 -1158 132
C -0.917 -3.750 2.422 -2892 1600 774
O -2.098 -3.322 2.474 2649 -1294 -309
C 0.183 -3.066 1.771 222 914 -763
C -0.064 -1.900 1.132 1108 -31 -273
C 0.955 -1.139 0.401 413 -1871 1053
C 0.682 0.000 -0.225 769 858 -925
C 1.726 0.728 -0.966 -2517 2000 -148
C 1.517 1.936 -1.597 2992 -2326 483
C 0.323 2.687 -1.698 -2655 1232 -487
C 0.310 4.194 -1.336 1194 217 1431
C -0.607 4.513 -2.491 -1001 -616 -236
C -0.170 3.148 -3.096 2041 1028 -1262
H -1.942 -4.943 4.518 -284 224 371
H -1.031 -6.427 4.196 -62 160 -201
H -2.314 -5.866 3.088 -327 -136 -562
H 1.183 -3.482 1.819 -209 -80 -22
H -1.059 -1.497 1.153 -361 21 -9
H 1.980 -1.578 0.375 -832 461 8
H -0.337 0.360 -0.195 42 208 -76
H 2.702 0.354 -0.946 1198 -709 -13
H 2.423 2.350 -2.085 -656 -68 252
H -0.526 2.211 -1.218 -55 -171 280
H 0.039 4.450 -0.298 -94 -45 -487
H 1.317 4.588 -1.500 -75 71 -74
H -0.449 5.419 -3.069 120 -39 20
H -1.664 4.482 -2.175 395 -8 -175
H -0.860 2.570 -3.676 -476 -460 -56
H 0.762 3.304 -3.754 -1285 -135 832